Bond dissociation enthalpies of FC(F)C1CCNCN1, computed (isolated molecules, 298.15 K, ±0.02 eV)

{"bond": "C-F", "radicals_formed": "fluorine atom ([F]) + F[CH]C1CCNCN1", "bond_dissociation_enthalpy_ev": 5.309}
{"bond": "C-C", "radicals_formed": "F[CH]F + [CH]1CCNCN1", "bond_dissociation_enthalpy_ev": 3.880}
{"bond": "C-H", "radicals_formed": "F[C](F)C1CCNCN1 + hydrogen atom ([H])", "bond_dissociation_enthalpy_ev": 4.464}
{"bond": "C-H", "radicals_formed": "FC(F)[C]1CCNCN1 + hydrogen atom ([H])", "bond_dissociation_enthalpy_ev": 3.960}
{"bond": "C-H", "radicals_formed": "FC(F)C1[CH]CNCN1 + hydrogen atom ([H])", "bond_dissociation_enthalpy_ev": 4.382}
{"bond": "C-H", "radicals_formed": "FC(F)C1C[CH]NCN1 + hydrogen atom ([H])", "bond_dissociation_enthalpy_ev": 4.023}
{"bond": "N-H", "radicals_formed": "FC(F)C1CC[N]CN1 + hydrogen atom ([H])", "bond_dissociation_enthalpy_ev": 4.211}
{"bond": "C-H", "radicals_formed": "FC(F)C1CCN[CH]N1 + hydrogen atom ([H])", "bond_dissociation_enthalpy_ev": 4.027}
{"bond": "N-H", "radicals_formed": "FC(F)C1CCNC[N]1 + hydrogen atom ([H])", "bond_dissociation_enthalpy_ev": 4.211}